Isomers (calculated, gas phase, 298.15 K, from a machine-learned potential, ±1.1 kJ/mol)

C9H7FO3:

isomer,ΔH relative to the lowest isomer listed (kJ/mol)
O=C(O)[C@H]1O[C@H]1c1ccc(F)cc1,6.4
O=C(O)[C@H]1O[C@@H]1c1ccc(F)cc1,0.0

C8H6:

isomer,ΔH relative to the lowest isomer listed (kJ/mol)
C#CCC#CCC#C,363.3
C#CC#CCCC#C,327.5
C#Cc1ccccc1,0.0

C8H11FO2:

isomer,ΔH relative to the lowest isomer listed (kJ/mol)
C=C[C@H](F)C[C@@H](C=C)C(=O)O,0.9
C=C[C@H](F)C[C@H](C=C)C(=O)O,0.0

C15H18O2:

isomer,ΔH relative to the lowest isomer listed (kJ/mol)
C=C[C@H](Cc1ccccc1)C[C@@H](C=C)C(=O)O,0.6
C=C[C@H](Cc1ccccc1)C[C@H](C=C)C(=O)O,0.0

C7H12BN3O3S:

isomer,ΔH relative to the lowest isomer listed (kJ/mol)
NC[C@H]1C[N@@]1CSc1cc(B(O)O)no1,23.0
NC[C@H]1C[N@]1CSc1cc(B(O)O)no1,0.0

C12H23NO3:

isomer,ΔH relative to the lowest isomer listed (kJ/mol)
CCOCC[C@H]1CCCCCC[C@H]1[N+](=O)[O-],11.0
CCOCC[C@H]1CCCCCC[C@@H]1[N+](=O)[O-],0.0